## Computed conformers (gas phase, atoms numbered as in the SMILES, hydrogens last, ±0.4 kJ/mol)

### CSc1ccc(N(N)C(N)=O)c(CO)c1C[N+](=O)[O-]

{"conformer": "1", "shape": "C1-S2-C3-C4 89°; C5-C6-N7-N8 -54°; C6-N7-N8-H25 -59°; C6-N7-C9-N10 -171°; N7-C9-N10-H27 -169°; hydrogen bond O14-H···O11 1.93 Å", "energy_above_the_lowest_kj_per_mol": 0.0}
{"conformer": "2", "shape": "C1-S2-C3-C4 12°; C5-C6-N7-N8 105°; C6-N7-N8-H25 61°; C6-N7-C9-N10 164°; N7-C9-N10-H27 163°; hydrogen bond N8-H···O14 2.08 Å; hydrogen bond O14-H···O18 1.98 Å", "energy_above_the_lowest_kj_per_mol": 4.8}
{"conformer": "3", "shape": "C1-S2-C3-C4 -2°; C5-C6-N7-N8 -122°; C6-N7-N8-H25 104°; C6-N7-C9-N10 -19°; N7-C9-N10-H27 23°; hydrogen bond N8-H···O11 2.10 Å", "energy_above_the_lowest_kj_per_mol": 8.3}
{"conformer": "4", "shape": "C1-S2-C3-C4 80°; C5-C6-N7-N8 124°; C6-N7-N8-H25 146°; C6-N7-C9-N10 14°; N7-C9-N10-H27 -23°", "energy_above_the_lowest_kj_per_mol": 10.4}
{"conformer": "5", "shape": "C1-S2-C3-C4 80°; C5-C6-N7-N8 50°; C6-N7-N8-H25 -129°; C6-N7-C9-N10 -36°; N7-C9-N10-H27 -32°; hydrogen bond N8-H···O11 2.05 Å; hydrogen bond N10-H···O14 1.93 Å; hydrogen bond O14-H···O18 1.93 Å", "energy_above_the_lowest_kj_per_mol": 13.2}

### CC[C@@]1(C(F)(F)F)C[C@H](Cl)[C@@H](C)CN1

{"conformer": "1", "shape": "C1-C2-C3-C4 67°; C2-C3-C4-F5 49°; C2 on C3 axial; C4 on C3 equatorial; Cl10 on C9 equatorial; C12 on C11 equatorial", "energy_above_the_lowest_kj_per_mol": 0.0}
{"conformer": "2", "shape": "C1-C2-C3-C4 -80°; C2-C3-C4-F5 -61°; C2 on C3 axial; C4 on C3 equatorial; Cl10 on C9 equatorial; C12 on C11 equatorial", "energy_above_the_lowest_kj_per_mol": 2.1}
{"conformer": "3", "shape": "C1-C2-C3-C4 -174°; C2-C3-C4-F5 -59°", "energy_above_the_lowest_kj_per_mol": 11.7}
{"conformer": "4", "shape": "C1-C2-C3-C4 72°; C2-C3-C4-F5 175°", "energy_above_the_lowest_kj_per_mol": 13.0}
{"conformer": "5", "shape": "C1-C2-C3-C4 -53°; C2-C3-C4-F5 71°", "energy_above_the_lowest_kj_per_mol": 14.4}

### CC[C@@]1(C(F)(F)F)C[C@H](Cl)[C@H](C)CN1

{"conformer": "1", "shape": "C1-C2-C3-C4 177°; C2-C3-C4-F5 -56°; C2 on C3 equatorial; C4 on C3 axial; Cl10 on C9 axial; C12 on C11 equatorial", "energy_above_the_lowest_kj_per_mol": 0.0}
{"conformer": "2", "shape": "C1-C2-C3-C4 68°; C2-C3-C4-F5 179°", "energy_above_the_lowest_kj_per_mol": 5.6}
{"conformer": "3", "shape": "C1-C2-C3-C4 -53°; C2-C3-C4-F5 -46°", "energy_above_the_lowest_kj_per_mol": 5.7}
{"conformer": "4", "shape": "C1-C2-C3-C4 -171°; C2-C3-C4-F5 -174°", "energy_above_the_lowest_kj_per_mol": 6.8}
{"conformer": "5", "shape": "C1-C2-C3-C4 71°; C2-C3-C4-F5 -180°", "energy_above_the_lowest_kj_per_mol": 8.2}

### C[C@@H]1c2[nH]c([N+](=O)[O-])c(C(=O)O)c2[C@@](N)(C#N)C[C@@H]1CN

{"conformer": "1", "shape": "N4-C5-N6-O7 -178°; C5-C9-C10-O11 171°; C9-C10-O12-H27 2°; C13-C14-N15-H28 -171°; C18-C19-C20-N21 -178°; hydrogen bond O12-H···O7 1.66 Å; hydrogen bond N15-H···O11 1.97 Å", "energy_above_the_lowest_kj_per_mol": 0.0}
{"conformer": "2", "shape": "N4-C5-N6-O7 -178°; C5-C9-C10-O11 171°; C9-C10-O12-H27 2°; C13-C14-N15-H28 -171°; C18-C19-C20-N21 73°; hydrogen bond O12-H···O7 1.66 Å; hydrogen bond N15-H···O11 1.97 Å", "energy_above_the_lowest_kj_per_mol": 11.8}
{"conformer": "3", "shape": "N4-C5-N6-O7 164°; C5-C9-C10-O11 149°; C9-C10-O12-H27 179°; C13-C14-N15-H28 -170°; C18-C19-C20-N21 -179°; hydrogen bond N15-H···O11 2.10 Å", "energy_above_the_lowest_kj_per_mol": 12.4}
{"conformer": "4", "shape": "N4-C5-N6-O7 175°; C5-C9-C10-O11 -166°; C9-C10-O12-H27 -7°; C13-C14-N15-H28 -177°; C18-C19-C20-N21 -74°; hydrogen bond O12-H···O7 1.68 Å; hydrogen bond N15-H···O11 2.01 Å; hydrogen bond N21-H···N15 2.12 Å", "energy_above_the_lowest_kj_per_mol": 13.4}
{"conformer": "5", "shape": "N4-C5-N6-O7 -165°; C5-C9-C10-O11 -146°; C9-C10-O12-H27 180°; C13-C14-N15-H28 61°; C18-C19-C20-N21 65°; hydrogen bond N15-H···O11 2.01 Å", "energy_above_the_lowest_kj_per_mol": 13.6}

### C[C@@H]1c2[nH]c([N+](=O)[O-])c(C(=O)O)c2[C@](N)(C#N)C[C@@H]1CN

{"conformer": "1", "shape": "N4-C5-N6-O7 4°; C5-C9-C10-O11 160°; C9-C10-O12-H27 8°; C13-C14-N15-H28 178°; C18-C19-C20-N21 67°; hydrogen bond O12-H···O8 1.70 Å; hydrogen bond N15-H···O11 2.10 Å", "energy_above_the_lowest_kj_per_mol": 0.0}
{"conformer": "2", "shape": "N4-C5-N6-O7 4°; C5-C9-C10-O11 162°; C9-C10-O12-H27 8°; C13-C14-N15-H28 -64°; C18-C19-C20-N21 179°; hydrogen bond O12-H···O8 1.69 Å; hydrogen bond N15-H···O11 2.09 Å", "energy_above_the_lowest_kj_per_mol": 2.6}
{"conformer": "3", "shape": "N4-C5-N6-O7 169°; C5-C9-C10-O11 133°; C9-C10-O12-H27 -179°; C13-C14-N15-H28 -59°; C18-C19-C20-N21 66°; hydrogen bond N15-H···O11 2.22 Å", "energy_above_the_lowest_kj_per_mol": 3.8}
{"conformer": "4", "shape": "N4-C5-N6-O7 -175°; C5-C9-C10-O11 161°; C9-C10-O12-H27 8°; C13-C14-N15-H28 -63°; C18-C19-C20-N21 70°; hydrogen bond O12-H···O7 1.70 Å; hydrogen bond N15-H···O11 2.09 Å", "energy_above_the_lowest_kj_per_mol": 4.2}
{"conformer": "5", "shape": "N4-C5-N6-O7 -10°; C5-C9-C10-O11 135°; C9-C10-O12-H27 -179°; C13-C14-N15-H28 -57°; C18-C19-C20-N21 -178°; hydrogen bond N15-H···O11 2.22 Å", "energy_above_the_lowest_kj_per_mol": 9.9}

### C[C@@H]1c2[nH]c([N+](=O)[O-])c(C(=O)O)c2[C@](N)(C#N)C[C@H]1CN

{"conformer": "1", "shape": "N4-C5-N6-O7 177°; C5-C9-C10-O11 -169°; C9-C10-O12-H27 -3°; C13-C14-N15-H28 169°; C18-C19-C20-N21 64°; hydrogen bond O12-H···O7 1.67 Å; hydrogen bond N15-H···O11 1.99 Å", "energy_above_the_lowest_kj_per_mol": 0.0}
{"conformer": "2", "shape": "N4-C5-N6-O7 179°; C5-C9-C10-O11 -172°; C9-C10-O12-H27 -2°; C13-C14-N15-H28 -71°; C18-C19-C20-N21 -166°; hydrogen bond O12-H···O7 1.66 Å; hydrogen bond N15-H···O11 1.97 Å", "energy_above_the_lowest_kj_per_mol": 2.3}
{"conformer": "3", "shape": "N4-C5-N6-O7 -13°; C5-C9-C10-O11 146°; C9-C10-O12-H27 -180°; C13-C14-N15-H28 -178°; C18-C19-C20-N21 65°; hydrogen bond N15-H···O11 2.00 Å", "energy_above_the_lowest_kj_per_mol": 5.7}
{"conformer": "4", "shape": "N4-C5-N6-O7 -165°; C5-C9-C10-O11 -148°; C9-C10-O12-H27 -179°; C13-C14-N15-H28 -73°; C18-C19-C20-N21 63°; hydrogen bond N15-H···O11 2.10 Å", "energy_above_the_lowest_kj_per_mol": 8.1}